## Bond lengths and angles of CN[C@H]1CC[C@H](C)[C@@H]([C@@H](OC)c2ncccc2NO)N1 (computed, isolated molecules, atoms numbered as in the SMILES, hydrogens last)

bond	length (Å)
C1-N2	1.458
N2-C3	1.445
C3-C4	1.521
C4-C5	1.523
C5-C6	1.530
C6-C7	1.523
C6-C8	1.535
C8-C9	1.529
C9-O10	1.414
O10-C11	1.412
C9-C12	1.522
C12:N13	1.335
N13:C14	1.334
C14:C15	1.385
C15:C16	1.387
C16:C17	1.392
C17-N18	1.405
N18-O19	1.429
C8-N20	1.466
N20-C3	1.460
C17:C12	1.409
C1-H21	1.087
C1-H22	1.088
C1-H23	1.097
N2-H24	1.011
C3-H25	1.103
C4-H26	1.094
C4-H27	1.093
C5-H28	1.096
C5-H29	1.091
C6-H30	1.095
C7-H31	1.090
C7-H32	1.088
C7-H33	1.092
C8-H34	1.096
C9-H35	1.093
C11-H36	1.086
C11-H37	1.092
C11-H38	1.094
C14-H39	1.082
C15-H40	1.080
C16-H41	1.078
N18-H42	1.020
O19-H43	0.960
N20-H44	1.017

angle	value (degrees)
C1-N2-C3	113.7
N2-C3-C4	110.4
N2-C3-N20	108.0
C4-C3-N20	111.4
C3-C4-C5	110.5
C4-C5-C6	112.7
C5-C6-C7	109.7
C5-C6-C8	108.5
C7-C6-C8	113.0
C6-C8-C9	113.8
C6-C8-N20	111.9
C9-C8-N20	108.4
C8-C9-O10	106.7
C8-C9-C12	112.7